Tautomers, calculated (isolated molecules, 298.15 K, from a machine-learned potential, ±0.02 eV):

tautomer A: tautomer B | ΔH (A to B) (eV) | ΔG (A to B) (eV)
S=c1ccc2ccc(Br)[nH]c-2c1: Sc1ccc2ccc(Br)nc2c1 | -0.841 | -0.855
S=C1C=Cc2ccc(Br)nc2C1: Sc1ccc2ccc(Br)nc2c1 | -0.726 | -0.724